Conformers, computed (isolated molecules, atoms numbered as in the SMILES, hydrogens last, ±0.4 kJ/mol)

**NS(=O)(=O)C(=O)n1cnc(F)c1**

conformer: shape | energy above the lowest (kJ/mol)
1: H13-N1-S2-O3 180°; N1-S2-C5-O6 0°; S2-C5-N7-C8 0° | 0.0
2: H13-N1-S2-O3 -180°; N1-S2-C5-O6 0°; S2-C5-N7-C8 180° | 2.0
3: H13-N1-S2-O3 -141°; N1-S2-C5-O6 -100°; S2-C5-N7-C8 4° | 14.7
4: H13-N1-S2-O3 -133°; N1-S2-C5-O6 106°; S2-C5-N7-C8 169° | 16.0

**NS(=O)(=O)[C@](Br)(N/C=C/n1ncnn1)c1nccs1**

1: H20-N1-S2-O3 40°; N1-S2-C5-Br6 -179°; S2-C5-N7-C8 -170°; C5-N7-C8-C9 -147°; C8-C9-N10-N11 -1°; hydrogen bond N1-H···N16 2.22 Å | 0.0
2: H20-N1-S2-O3 -45°; N1-S2-C5-Br6 -46°; S2-C5-N7-C8 175°; C5-N7-C8-C9 -159°; C8-C9-N10-N11 0° | 1.3
3: H20-N1-S2-O3 116°; N1-S2-C5-Br6 -53°; S2-C5-N7-C8 71°; C5-N7-C8-C9 169°; C8-C9-N10-N11 3°; hydrogen bond N7-H···N16 2.05 Å | 7.5
4: H20-N1-S2-O3 117°; N1-S2-C5-Br6 -53°; S2-C5-N7-C8 73°; C5-N7-C8-C9 168°; C8-C9-N10-N11 -172°; hydrogen bond N7-H···N16 2.06 Å | 10.9

**NS(=O)(=O)[C@H](C(=O)c1ccc[nH]1)c1nc(OC=O)cc2c1CO2**

1: H24-N1-S2-O3 -173°; N1-S2-C5-C6 -172°; S2-C5-C6-O7 -85°; C5-C6-C8-C9 1°; S2-C5-C13-N14 -86°; hydrogen bond N1-H···O18 2.22 Å | 0.0
2: H24-N1-S2-O3 46°; N1-S2-C5-C6 57°; S2-C5-C6-O7 -18°; C5-C6-C8-C9 -173°; S2-C5-C13-N14 -126°; hydrogen bond N1-H···O7 2.13 Å; hydrogen bond N12-H···N14 2.12 Å; hydrogen bond N12-H···O18 2.26 Å | 7.2
3: H24-N1-S2-O3 109°; N1-S2-C5-C6 -46°; S2-C5-C6-O7 -29°; C5-C6-C8-C9 -4°; S2-C5-C13-N14 -135° | 13.7
4: H24-N1-S2-O3 137°; N1-S2-C5-C6 -179°; S2-C5-C6-O7 -87°; C5-C6-C8-C9 -2°; S2-C5-C13-N14 -113° | 13.7
5: H24-N1-S2-O3 4°; N1-S2-C5-C6 -176°; S2-C5-C6-O7 -82°; C5-C6-C8-C9 -1°; S2-C5-C13-N14 -113° | 16.6